Enthalpies of isomers (computed, gas phase, 298.15 K):

**C8H15NO3 (±0.9 kJ/mol)**

isomer: enthalpy above the lowest of these (kJ/mol)
- CCO[C@H]1C[C@H]([N+](=O)[O-])C[C@@H]1C: 2.6
- CCO[C@H]1C[C@@H]([N+](=O)[O-])C[C@@H]1C: 2.0
- CCO[C@H]1C[C@H]([N+](=O)[O-])C[C@H]1C: 0.0
- CCO[C@H]1C[C@@H]([N+](=O)[O-])C[C@H]1C: 0.0

**C9H10O (±1.9 kJ/mol)**

- c1ccc(C[C@H]2CO2)cc1: 126.3
- C/C=C/c1cccc(O)c1: 45.6
- CC(=O)Cc1ccccc1: 5.0
- CCC(=O)c1ccccc1: 0.0

**C2H3BN4O4 (±0.9 kJ/mol)**

- O/N=C/OB(O)c1nnno1: 11.6
- O/N=C\OB(O)c1nnno1: 0.0

**C15H14O3 (±3 kJ/mol)**

- COc1ccc([C@H](C=O)/C=C/c2ccco2)cc1: 183.8
- O=C(/C=C/[C@H](O)c1ccco1)Cc1ccccc1: 139.1
- O[C@H](/C=C/Oc1ccccc1)Oc1ccccc1: 124.4
- O=C(O)c1oc(C2CC2)cc1Cc1ccccc1: 67.7
- CC(=O)OCc1cccc(Oc2ccccc2)c1: 5.5
- COC(=O)c1cccc(CO)c1-c1ccccc1: 0.0